Proton affinities of C=CC(OC(C)=N)S(C)(=O)=O (calculated, gas phase, 298.15 K, ±2 kJ/mol)

ion formed	atom	proton affinity (kJ/mol)
C=CC(OC(C)=[NH2+])S(C)(=O)=O	N	937